**Enthalpies of homolysis (computed, gas phase, 298.15 K, ±2 kJ/mol)**

**CP(C)CC(=S)c1cccs1**

bond: radicals formed, enthalpy of homolysis (kJ/mol)
C-H: CP(C)CC(=S)c1cc[c]s1 + hydrogen atom ([H]), 490.1
C-H: CP(C)CC(=S)c1c[c]cs1 + hydrogen atom ([H]), 481.9
C-H: CP(C)CC(=S)c1[c]ccs1 + hydrogen atom ([H]), 479.0
C-C: CP(C)C[C]=S + [c]1cccs1, 445.4
C-H: [CH2]P(C)CC(=S)c1cccs1 + hydrogen atom ([H]), 407.9
C-H: CP(C)[CH]C(=S)c1cccs1 + hydrogen atom ([H]), 353.2
C-C: [CH2]P(C)C + S=[C]c1cccs1, 332.4
C-P: methyl radical ([CH3]) + C[P]CC(=S)c1cccs1, 309.6
C-P: C[P]C + [CH2]C(=S)c1cccs1, 250.9

**CP(C)CC(N)=S**

C-N: CP(C)C[C]=S + amino radical ([NH2]), 408.0
C-H: [CH2]P(C)CC(N)=S + hydrogen atom ([H]), 403.4
N-H: CP(C)CC([NH])=S + hydrogen atom ([H]), 383.0
C-H: CP(C)[CH]C(N)=S + hydrogen atom ([H]), 369.9
C-C: [CH2]P(C)C + N[C]=S, 342.4
C-P: methyl radical ([CH3]) + C[P]CC(N)=S, 313.0
C-P: C[P]C + [CH2]C(N)=S, 274.0